# Reaction thermochemistry, computed (gas phase, 298.15 K, from a machine-learned potential, ±0.03 eV)

reaction: reaction enthalpy (eV)
CN(C)C(Br)CC(C)(C)C + ClCl → CN(C)C(Br)C(Cl)C(C)(C)C + Cl: -1.096
CN(C)C(Br)CC(C)(C)C + Cl → CN(C)C(Cl)CC(C)(C)C + Br: 0.143
CN(C)C(Br)CC(C)(C)C + C → CC(C)C + CCC(Br)N(C)C: 0.161
CN(C)C(Br)CC(C)(C)C + ClCl → CN(C)C(Br)CC(C)(C)CCl + Cl: -1.279